**Geometry (computed, gas phase, Å, at the energy minimum)**

28
C10H14O4
C -0.11 -1.03 -1.57
O 3.46 1.02 -1.42
C -0.91 -0.04 0.58
O 1.53 0.05 2.97
H 0.41 -1.77 3.73
H 4.25 0.60 -1.78
H -0.07 1.61 1.72
H -2.60 1.27 0.33
C -1.79 0.86 -0.28
C 0.37 -0.18 2.75
H -1.52 -1.17 -3.09
H 1.73 0.92 0.62
H 0.61 -1.64 -2.10
H 1.06 1.41 -0.93
O 2.95 -1.14 -1.13
C -1.29 -0.76 -2.12
C 0.32 -0.52 -0.21
C 1.41 0.55 -0.36
H -1.20 1.71 -0.63
H -2.76 0.78 -2.20
C 2.65 0.02 -1.01
O -0.25 -1.28 3.23
H 0.78 -1.36 0.32
C -0.55 0.65 1.90
H -1.47 0.83 2.46
C -2.34 0.09 -1.47
H -1.48 -0.94 0.82
H -3.17 -0.54 -1.15
SMILES: O=C(O)C[C@H]1CCC=C[C@H]1CC(=O)O

28
C10H14O4
O -1.55 -0.69 2.12
H 1.41 0.18 1.63
H -1.11 2.75 -1.70
H 0.47 1.60 2.05
H 0.47 3.25 -2.25
C -0.05 0.78 0.12
H -0.31 -4.13 1.46
H -0.14 1.38 -3.77
C -0.50 -0.20 2.44
H 0.31 2.90 0.26
H -1.14 0.85 0.11
O -0.00 -0.32 3.69
H -0.40 -2.31 -1.45
H -0.64 -0.84 4.18
C -0.07 2.41 -1.80
C -0.01 1.22 -2.70
O 1.07 -2.35 1.22
H 1.41 -0.62 -0.61
C 0.51 2.09 -0.44
C 0.41 0.62 1.57
H -1.49 -1.47 -0.37
H 0.27 -0.83 -2.96
O -0.71 -3.62 0.74
H 1.60 2.00 -0.52
C 0.07 -2.54 0.56
C -0.44 -1.68 -0.56
C 0.21 -0.01 -2.25
C 0.36 -0.39 -0.80
SMILES: O=C(O)C[C@H]1CCC=C[C@@H]1CC(=O)O

24
C8H11NO4
H 1.31 1.62 -2.06
O 2.94 0.15 -0.57
H 1.47 -0.85 1.46
C 0.71 -0.23 -1.15
C -0.15 -0.77 0.00
H 0.85 1.76 -0.37
C -1.84 0.86 -0.90
O 2.35 -1.87 -1.08
N 2.12 -0.68 -0.93
C -0.33 -1.11 2.49
H -0.22 -1.85 -0.09
H 0.41 -0.75 -2.07
C -0.83 1.61 -1.72
O -1.14 -1.99 2.36
C -1.54 -0.19 -0.13
H -0.99 2.68 -1.62
H -0.50 -1.10 4.34
C 0.45 -0.46 1.38
H -2.87 1.20 -0.94
O 0.01 -0.61 3.69
H -2.31 -0.68 0.45
C 0.60 1.27 -1.31
H 0.50 0.61 1.57
H -0.99 1.38 -2.78
SMILES: O=C(O)C[C@H]1C=CCC[C@H]1[N+](=O)[O-]

24
C8H11NO4
N 1.51 -1.73 -0.56
H -1.74 1.51 0.20
H -0.53 -0.30 -1.33
C 1.12 -0.40 0.02
O -3.44 -1.83 0.92
O 1.89 -2.59 0.22
H -1.17 -0.96 1.59
H 1.30 -0.50 1.09
H 3.04 0.43 -0.48
C -2.67 -1.09 0.10
H -0.89 -2.17 0.35
H 2.18 2.02 1.13
C 1.99 0.70 -0.57
C 0.22 2.23 0.31
H 1.76 0.78 -1.63
H -4.34 -1.77 0.57
C -0.69 1.27 0.11
C 1.70 2.01 0.15
H -0.11 3.22 0.59
C -0.36 -0.15 -0.26
H 2.13 2.84 -0.41
O 1.43 -1.86 -1.77
C -1.22 -1.14 0.51
O -3.11 -0.49 -0.85
SMILES: O=C(O)C[C@H]1C=CCC[C@@H]1[N+](=O)[O-]

25
C9H12O4
H 0.79 0.75 -2.05
H -0.58 -1.75 -1.36
H 1.18 0.06 0.34
C 0.28 -1.55 -0.72
C -0.89 0.01 0.86
O 1.46 -3.03 -2.12
C 0.24 -0.13 -0.16
O 0.48 -1.25 2.43
C 1.53 -1.83 -1.51
C 0.05 0.91 -1.26
H 2.30 -3.15 -2.59
H 0.26 -2.29 0.08
O -1.66 -0.85 2.93
H -1.77 1.62 2.10
H -1.81 -0.43 0.47
C 0.17 2.32 -0.70
H -0.14 3.05 -1.44
C -1.15 1.45 1.23
O 2.49 -1.11 -1.61
H -0.87 3.48 0.88
H -0.95 0.78 -1.71
C -0.66 2.48 0.54
H -1.38 -1.32 3.72
H 1.22 2.53 -0.47
C -0.58 -0.76 2.13
SMILES: O=C(O)C[C@H]1CCC=C[C@@H]1C(=O)O

27
C10H14O3
C 0.69 2.49 -1.18
H 1.18 -2.64 2.00
H 1.80 -0.41 1.05
C 1.32 0.13 -1.71
H 0.90 1.78 0.84
C -1.36 0.14 1.08
H -2.05 0.92 1.40
O 1.94 -2.26 0.05
H -1.33 0.75 -0.96
C -2.19 -1.09 0.86
O -2.55 -1.53 -0.20
H -0.60 2.64 0.54
C 0.10 1.92 0.11
C 1.22 -1.09 0.43
H -0.17 -1.27 -1.14
H -0.11 2.89 -1.81
H -3.09 -2.43 1.80
H 1.91 -0.58 -2.28
C -0.60 0.59 -0.16
H -0.69 -0.04 1.93
O -2.53 -1.68 2.03
H 0.01 -2.92 0.61
H 1.36 3.32 -0.96
C 0.88 -2.39 0.99
H 2.12 1.77 -2.73
C 0.40 -0.46 -0.67
C 1.44 1.44 -1.94
SMILES: O=C(O)C[C@H]1CCC=C[C@H]1[C@H]1CO1